Reaction thermochemistry (computed, gas phase, 298.15 K, from a machine-learned potential, ±3 kJ/mol):

reaction	reaction enthalpy (kJ/mol)	Gibbs energy of reaction (kJ/mol)
CSC1CC(=O)N(N)C1 + chlorine (ClCl) -> CSC1CC(=O)N(N)C1Cl + hydrogen chloride (Cl)	-139	-137
CSC1CC(=O)N(N)C1 + chlorine (ClCl) -> NN1CC(SCCl)CC1=O + hydrogen chloride (Cl)	-114	-109